A molecule relaxed and distorted: calculated positions (Å); atoms in the order of the SMILES, hydrogens last

Cc1ccc([C@H](Br)CB(O)O)cc1:

0.604 eV higher:
atom x y z
C1 -0.377 -3.849 -0.261
C2 -0.412 -2.348 -0.371
C3 -1.536 -1.577 -0.023
C4 -1.569 -0.210 -0.177
C5 -0.390 0.468 -0.685
C6 -0.367 1.963 -0.733
Br7 -0.364 2.410 -2.698
C8 0.794 2.649 -0.053
B9 0.882 2.414 1.517
O10 1.483 3.340 2.254
O11 0.401 1.271 2.186
C12 0.752 -0.295 -0.981
C13 0.719 -1.712 -0.829
H14 -0.539 -4.298 -1.203
H15 0.599 -4.200 0.165
H16 -1.204 -4.201 0.383
H17 -2.386 -2.103 0.284
H18 -2.387 0.305 0.031
H19 -1.362 2.356 -0.386
H20 0.738 3.725 -0.232
H21 1.736 2.308 -0.497
H22 1.560 3.090 3.187
H23 0.010 0.661 1.620
H24 1.665 0.227 -1.379
H25 1.596 -2.226 -1.098

Relaxed:
atom x y z
C1 -0.391 -3.856 -0.255
C2 -0.390 -2.359 -0.379
C3 -1.516 -1.609 -0.058
C4 -1.516 -0.223 -0.198
C5 -0.384 0.447 -0.655
C6 -0.384 1.943 -0.748
Br7 -0.391 2.457 -2.660
C8 0.774 2.631 -0.047
B9 0.870 2.389 1.519
O10 1.481 3.359 2.251
O11 0.409 1.289 2.178
C12 0.748 -0.305 -0.982
C13 0.742 -1.683 -0.844
H14 -0.542 -4.324 -1.229
H15 0.558 -4.216 0.138
H16 -1.186 -4.195 0.406
H17 -2.405 -2.108 0.304
H18 -2.404 0.343 0.055
H19 -1.335 2.328 -0.393
H20 0.724 3.705 -0.230
H21 1.716 2.303 -0.495
H22 1.538 3.116 3.179
H23 0.024 0.624 1.600
H24 1.633 0.193 -1.355
H25 1.630 -2.248 -1.099